## Calculated enthalpies of isomers (isolated molecules, 298.15 K)

### C11H11FO3S (±1.1 kJ/mol)

isomer	enthalpy above the lowest of these (kJ/mol)
C[S@](=O)CC(=O)/C=C(\O)c1ccc(F)cc1	0.0
C[S@](=O)CC(=O)/C=C(/O)c1ccc(F)cc1	54.2

### C5H4F3NO3 (±0.9 kJ/mol)

isomer	enthalpy above the lowest of these (kJ/mol)
O=C(O)/C=N\C(=O)CC(F)(F)F	2.0
O=C(O)/C=N/C(=O)CC(F)(F)F	0.0

### C11H18N2O4 (±1.1 kJ/mol)

isomer	enthalpy above the lowest of these (kJ/mol)
CC(=O)N[C@H]1CNC[C@H]2CCO[C@@H](C(=O)O)[C@@H]21	0.0
CC(=O)N[C@H]1CNC[C@H]2CCO[C@H](C(=O)O)[C@H]21	7.7
CC(=O)N[C@H]1CNC[C@H]2CCO[C@@H](C(=O)O)[C@H]21	7.3

### C9H10N2 (±0.9 kJ/mol)

isomer	enthalpy above the lowest of these (kJ/mol)
N/C=C\C=C/c1ccncc1	11.5
N/C=C\C=C\c1ccncc1	2.8
N/C=C/C=C\c1ccncc1	9.1
N/C=C/C=C/c1ccncc1	0.0

### C6H8O2 (±0.8 kJ/mol)

isomer	enthalpy above the lowest of these (kJ/mol)
CC#C/C=C(/O)CO	8.1
CC#C/C=C(\O)CO	0.0

### C7H12FNO (±1.9 kJ/mol)

isomer	enthalpy above the lowest of these (kJ/mol)
CC(=O)N1CCC(F)CC1	0.0
CC(C)CC(=O)/N=C/CF	95.1

### C13H14N8O3 (±1.4 kJ/mol)

isomer	enthalpy above the lowest of these (kJ/mol)
N[C@H](c1ccc(C#Cc2nn[nH]n2)c2c1C[C@@H](NO)NC2)[N+](=O)[O-]	0.0
N[C@H](c1ccc(C#Cc2nn[nH]n2)c2c1C[C@H](NO)NC2)[N+](=O)[O-]	3.3

### C9H17NO2 (±2 kJ/mol)

isomer	enthalpy above the lowest of these (kJ/mol)
CN(CCCO)C(=O)CC1CC1	103.9
CN(CC(C)(C)C)C(=O)CC=O	27.1
C=CCCN(C)C(=O)CCOC	133.2
CC(C)CN(C)C(=O)C[C@H]1CO1	124.1
CN(CC1CCC1)C(=O)CCO	96.6
CC(=O)CC(=O)N(C)CC(C)C	0.0